Computed tautomers (isolated molecules, 298.15 K, machine-learned potential, ±0.02 eV)

{"tautomer_a": "COC(=O)C1CCN(C#N)C1", "tautomer_b": "COC(O)=C1CCN(C#N)C1", "delta_h_a_to_b_ev": 1.158, "delta_g_a_to_b_ev": 1.122, "b_at_equilibrium": "<1"}